Conformers, computed (gas phase, atoms numbered as in the SMILES, hydrogens last, ±0.4 kJ/mol)

O=[N+]([O-])COCS

conformer	shape	ΔE (kJ/mol)
1	O1-N2-C4-O5 8°; N2-C4-O5-C6 -79°; C4-O5-C6-S7 -66°; O5-C6-S7-H12 -68°	0.00
2	O1-N2-C4-O5 176°; N2-C4-O5-C6 76°; C4-O5-C6-S7 58°; O5-C6-S7-H12 -96°	3.34
3	O1-N2-C4-O5 8°; N2-C4-O5-C6 97°; C4-O5-C6-S7 -53°; O5-C6-S7-H12 -64°	7.26
4	O1-N2-C4-O5 -3°; N2-C4-O5-C6 79°; C4-O5-C6-S7 178°; O5-C6-S7-H12 76°	9.90
5	O1-N2-C4-O5 -8°; N2-C4-O5-C6 78°; C4-O5-C6-S7 -145°; O5-C6-S7-H12 71°	10.38

C#CC[C@@H]1CC[C@@H](NC(C)=O)C1=O

conformer	shape	ΔE (kJ/mol)
1	C2-C3-C4-C5 58°; C6-C7-N8-C9 -77°; C7-N8-C9-C10 -172°	0.00
2	C2-C3-C4-C5 -64°; C6-C7-N8-C9 -77°; C7-N8-C9-C10 -172°	2.20
3	C2-C3-C4-C5 55°; C6-C7-N8-C9 72°; C7-N8-C9-C10 173°	2.75
4	C2-C3-C4-C5 -63°; C6-C7-N8-C9 72°; C7-N8-C9-C10 174°	3.90
5	C2-C3-C4-C5 -172°; C6-C7-N8-C9 -77°; C7-N8-C9-C10 -173°	10.91